## Computed geometry (gas phase, Å, at the energy minimum)

### COC(=O)/N=C\C=C/OC(F)(F)F, C6H6F3NO3

Rotational constants (GHz): 2.529, 0.253, 0.251

19
COC(=O)/N=C\C=C/OC(F)(F)F
F 4.9472 -0.0135 -0.1912
F 4.0626 -1.7315 -1.1437
C 0.3331 0.1230 1.0978
H -3.9345 0.4287 -0.5781
H 1.7286 -0.8288 -1.9131
H -4.4272 1.9073 0.2935
H 1.2542 0.3276 1.6323
F 3.9888 0.1795 -2.1109
H -4.5674 0.3057 1.0720
O -2.6744 1.1393 0.9157
H -0.4346 -0.6272 -0.8219
C -3.9886 0.9213 0.3891
C 3.9383 -0.4250 -0.9254
N -0.7562 0.3224 1.7344
C 1.6264 -0.4754 -0.8982
C -1.9759 0.0193 1.1150
C 0.4537 -0.3484 -0.2757
O 2.7966 -0.1326 -0.2584
O -2.3708 -1.0917 0.8665

### NCOC(=O)/C=C/c1ccccc1, C10H11NO2

Rotational constants (GHz): 2.913, 0.272, 0.249

24
NCOC(=O)/C=C/c1ccccc1
H 0.5221 0.7407 2.0991
C 0.0746 -0.2003 2.3867
C -0.6103 -1.7264 4.1229
H -1.2842 -3.0008 1.0584
O 0.6063 1.6714 -2.4327
C -0.9373 -2.3045 1.8106
N 1.1283 3.1892 -4.1662
H 1.2773 1.1321 -4.3122
H -0.3724 1.7708 -4.2495
H 2.0689 3.3195 -3.8249
C -0.3749 -1.0914 1.4046
H 0.3102 0.1820 4.4777
H 0.5403 3.9080 -3.7716
C -0.2864 -0.8051 -0.0268
C -0.0426 -0.5153 3.7312
H -0.6127 -1.5911 -0.6993
H -0.7000 -1.9681 5.1723
C 0.6390 1.8933 -3.8730
C -1.0567 -2.6210 3.1587
H -1.4966 -3.5628 3.4540
C 0.1591 0.4598 -2.0609
O -0.1843 -0.3930 -2.8461
C 0.1462 0.3299 -0.5907
H 0.4859 1.1830 -0.0222